**Enthalpies of homolysis of CSCCOC=O, computed (isolated molecules, 298.15 K, from a machine-learned potential, ±0.019 eV)**

bond: radicals formed | enthalpy of homolysis (eV)
C-S: [CH3] (methyl radical) + O=COCC[S] | 3.208
C-S: C[S] + [CH2]COC=O | 3.201
C-C: [CH2]SC + [CH2]OC=O | 3.561
C-O: [CH2]CSC + [O]C=O | 3.955
C-O: CSCC[O] + [CH]=O (formyl radical) | 4.332
C-H: [CH2]SCCOC=O + [H] (hydrogen atom) | 4.081
C-H: CS[CH]COC=O + [H] (hydrogen atom) | 4.011
C-H: CSC[CH]OC=O + [H] (hydrogen atom) | 4.228
C-H: CSCCO[C]=O + [H] (hydrogen atom) | 4.306